Conformers, computed (isolated molecules, atoms numbered as in the SMILES, hydrogens last, machine-learned potential, ±0.4 kJ/mol):

**COCc1ccc(C(C)C)o1**

| conformer | shape | ΔE (kJ/mol) |
| --- | --- | --- |
| 1 | C1-O2-C3-C4 -65°; O2-C3-C4-C5 110°; C6-C7-C8-C9 115° | 0.0 |
| 2 | C1-O2-C3-C4 64°; O2-C3-C4-C5 84°; C6-C7-C8-C9 115° | 1.3 |
| 3 | C1-O2-C3-C4 176°; O2-C3-C4-C5 -4°; C6-C7-C8-C9 -122° | 4.5 |
| 4 | C1-O2-C3-C4 180°; O2-C3-C4-C5 0°; C6-C7-C8-C9 118° | 5.6 |

**COCc1ccc(C(F)(F)F)o1**

| conformer | shape | ΔE (kJ/mol) |
| --- | --- | --- |
| 1 | C1-O2-C3-C4 -68°; O2-C3-C4-C5 111°; C6-C7-C8-F9 -3° | 0.0 |
| 2 | C1-O2-C3-C4 64°; O2-C3-C4-C5 80°; C6-C7-C8-F9 -3° | 0.2 |
| 3 | C1-O2-C3-C4 -180°; O2-C3-C4-C5 0°; C6-C7-C8-F9 1° | 1.1 |

**COCc1ccc(C(N)=O)o1**

| conformer | shape | ΔE (kJ/mol) |
| --- | --- | --- |
| 1 | C1-O2-C3-C4 -67°; O2-C3-C4-C5 112°; C6-C7-C8-N9 -180°; C7-C8-N9-H19 4° | 0.0 |
| 2 | C1-O2-C3-C4 -177°; O2-C3-C4-C5 -110°; C6-C7-C8-N9 179°; C7-C8-N9-H19 -8° | 2.8 |
| 3 | C1-O2-C3-C4 64°; O2-C3-C4-C5 79°; C6-C7-C8-N9 -179°; C7-C8-N9-H19 -177° | 2.8 |
| 4 | C1-O2-C3-C4 -180°; O2-C3-C4-C5 0°; C6-C7-C8-N9 -180°; C7-C8-N9-H19 -179° | 4.6 |

**COCc1ccc([C@@H]2CO2)o1**

| conformer | shape | ΔE (kJ/mol) |
| --- | --- | --- |
| 1 | C1-O2-C3-C4 -65°; O2-C3-C4-C5 113°; C6-C7-C8-C9 61° | 0.0 |
| 2 | C1-O2-C3-C4 67°; O2-C3-C4-C5 -109°; C6-C7-C8-C9 61° | 0.1 |
| 3 | C1-O2-C3-C4 -64°; O2-C3-C4-C5 -83°; C6-C7-C8-C9 60° | 1.7 |
| 4 | C1-O2-C3-C4 65°; O2-C3-C4-C5 81°; C6-C7-C8-C9 60° | 1.8 |
| 5 | C1-O2-C3-C4 179°; O2-C3-C4-C5 -3°; C6-C7-C8-C9 59° | 4.9 |

**COCc1ccc(CN)o1**

| conformer | shape | ΔE (kJ/mol) |
| --- | --- | --- |
| 1 | C1-O2-C3-C4 -67°; O2-C3-C4-C5 110°; C6-C7-C8-N9 -114°; C7-C8-N9-H20 57° | 0.0 |
| 2 | C1-O2-C3-C4 -66°; O2-C3-C4-C5 111°; C6-C7-C8-N9 111°; C7-C8-N9-H20 61° | 0.4 |
| 3 | C1-O2-C3-C4 65°; O2-C3-C4-C5 84°; C6-C7-C8-N9 -113°; C7-C8-N9-H20 55° | 1.9 |
| 4 | C1-O2-C3-C4 65°; O2-C3-C4-C5 82°; C6-C7-C8-N9 112°; C7-C8-N9-H20 60° | 2.1 |
| 5 | C1-O2-C3-C4 179°; O2-C3-C4-C5 -5°; C6-C7-C8-N9 111°; C7-C8-N9-H20 -56° | 5.1 |

**COCc1ccc(NC(C)=O)o1**

| conformer | shape | ΔE (kJ/mol) |
| --- | --- | --- |
| 1 | C1-O2-C3-C4 -67°; O2-C3-C4-C5 110°; C6-C7-N8-C9 -1°; C7-N8-C9-C10 -179° | 0.0 |
| 2 | C1-O2-C3-C4 -64°; O2-C3-C4-C5 -82°; C6-C7-N8-C9 1°; C7-N8-C9-C10 -178° | 3.3 |
| 3 | C1-O2-C3-C4 -68°; O2-C3-C4-C5 110°; C6-C7-N8-C9 -113°; C7-N8-C9-C10 6° | 5.8 |
| 4 | C1-O2-C3-C4 -179°; O2-C3-C4-C5 2°; C6-C7-N8-C9 0°; C7-N8-C9-C10 179° | 8.0 |
| 5 | C1-O2-C3-C4 -66°; O2-C3-C4-C5 111°; C6-C7-N8-C9 -1°; C7-N8-C9-C10 0° | 10.4 |